A distorted molecule, calculated positions (Å) and forces (eV/Å, ±0.009). Atoms in the order of the SMILES, hydrogens last

# CCCC(=O)O/N=C\C(N)=O

Energy above the relaxed shape: 2.068 eV

21
positions, forces
C -0.498 -0.055 -3.798 2.645 -2.163 3.232
C -0.068 -0.992 -2.470 -5.652 2.462 -2.030
C -0.147 -0.103 -1.196 2.553 -1.437 -2.341
C 0.224 -0.977 -0.083 -0.644 1.754 2.890
O 0.430 -2.125 -0.001 0.486 -1.935 -0.844
O 0.264 -0.361 1.215 -0.289 1.282 0.057
N -0.028 1.031 1.176 0.091 1.074 -0.724
C 0.009 1.678 2.285 1.190 -9.283 1.189
C 0.258 0.950 3.721 0.105 1.747 -3.280
N 0.460 -0.373 3.836 0.035 5.660 7.329
O 0.333 1.768 4.591 -0.012 0.427 1.941
H 0.205 0.733 -3.843 0.810 0.750 -0.535
H -1.415 0.344 -3.625 -2.743 1.095 0.519
H -0.530 -0.674 -4.640 0.208 -0.696 -1.337
H -0.904 -1.763 -2.497 1.206 0.684 0.547
H 0.804 -1.451 -2.712 2.727 -1.154 -0.041
H -1.098 0.327 -1.060 -1.011 0.573 0.195
H 0.630 0.678 -1.295 -0.634 -0.122 0.265
H -0.143 2.636 2.374 -0.899 5.001 -0.032
H 0.647 -0.622 4.803 -0.047 -0.424 -0.642
H 0.442 -0.919 3.143 -0.126 -5.295 -6.356